Electron affinities of radicals, computed (gas phase, 298.15 K, ±2 kJ/mol)

radical: anion; electron affinity (kJ/mol)
Clc1ccc2c(c1)[N]C(Cc1ccccc1)=N2: Clc1ccc2nc(Cc3ccccc3)[n-]c2c1; 328
ClC1=Nc2ccc(Br)cc2[N]1: Clc1nc2ccc(Br)cc2[n-]1; 356
ClC1=Nc2ccc(C3CC3)cc2[N]1: Clc1nc2ccc(C3CC3)cc2[n-]1; 318
ClC1=Nc2ccc(Cc3ccccc3)cc2[N]1: Clc1nc2ccc(Cc3ccccc3)cc2[n-]1; 333
ClC1=Nc2ccccc2[N]1: Clc1nc2ccccc2[n-]1; 334
FC(F)(F)C1=Nc2ccc(C(F)(F)F)cc2[N]1: FC(F)(F)c1ccc2nc(C(F)(F)F)[n-]c2c1; 407
FC(F)(F)c1ccc2nc([S])[nH]c2c1: FC(F)(F)c1ccc2nc([S-])[nH]c2c1; 312
FC(F)(F)c1ccc2c(c1)[N]C(S)=N2: FC(F)(F)c1ccc2nc(S)[n-]c2c1; 348
FC(F)(F)C1=Nc2ccc(Br)cc2[N]1: FC(F)(F)c1nc2ccc(Br)cc2[n-]1; 393
FC(F)(F)C1=Nc2ccc(C3CC3)cc2[N]1: FC(F)(F)c1nc2ccc(C3CC3)cc2[n-]1; 340
FC(F)(F)C1=Nc2ccc(Cl)cc2[N]1: FC(F)(F)c1nc2ccc(Cl)cc2[n-]1; 376
FC(F)(F)C1=Nc2ccccc2[N]1: FC(F)(F)c1nc2ccccc2[n-]1; 358
Fc1ccc2c(c1)[N]C(Br)=N2: Fc1ccc2nc(Br)[n-]c2c1; 346